Calculated positions (nm), displacements from the relaxed shape (nm), forces (kJ/mol/nm, ±9) and work on the way back, half of force times distance (kJ/mol), distorted molecules. Atoms in the order of the SMILES, hydrogens last

**C=C[C@H](N/C=C/C(=O)O)Oc1ccccc1**

Positions:
C1 0.0621 0.3431 -0.0419
C2 -0.0067 0.2747 0.0554
C3 0.0029 0.1302 0.0737
N4 0.0449 0.0940 0.2145
C5 0.0383 -0.0190 0.2583
C6 -0.0088 -0.1289 0.2072
C7 -0.0113 -0.2586 0.2799
O8 -0.0631 -0.3612 0.2417
O9 0.0385 -0.2546 0.4037
O10 0.0843 0.0727 -0.0176
C11 0.0316 0.0080 -0.1279
C12 -0.0911 0.0598 -0.1810
C13 -0.1470 -0.0115 -0.2932
C14 -0.0746 -0.1099 -0.3567
C15 0.0377 -0.1693 -0.2996
C16 0.0880 -0.1149 -0.1826
H17 0.1306 0.2847 -0.1106
H18 0.0608 0.4422 -0.0509
H19 -0.0638 0.3253 0.1320
H20 -0.0965 0.0857 0.0701
H21 0.1228 0.1659 0.2388
H22 0.0876 -0.0304 0.3594
H23 -0.0657 -0.1287 0.1057
H24 0.0302 -0.3453 0.4273
H25 -0.1450 0.1382 -0.1435
H26 -0.2355 0.0307 -0.3495
H27 -0.1275 -0.1603 -0.4376
H28 0.0947 -0.2492 -0.3371
H29 0.1854 -0.1338 -0.1377

Displacements:
C1 -0.0018 0.0024 -0.0019
C2 -0.0027 -0.0028 0.0002
C3 0.0013 0.0011 -0.0030
N4 -0.0045 -0.0083 0.0059
C5 -0.0070 0.0043 -0.0042
C6 0.0037 0.0029 -0.0001
C7 0.0069 0.0005 0.0023
O8 0.0036 -0.0008 0.0088
O9 0.0014 0.0016 0.0018
O10 -0.0018 0.0090 0.0000
C11 0.0050 -0.0004 -0.0001
C12 -0.0001 0.0027 0.0032
C13 -0.0035 -0.0056 0.0038
C14 0.0047 0.0052 -0.0030
C15 -0.0012 -0.0073 -0.0028
C16 -0.0038 -0.0139 0.0016
H17 0.0031 -0.0015 -0.0023
H18 0.0040 -0.0057 0.0004
H19 0.0045 -0.0062 0.0083
H20 0.0022 -0.0002 0.0019
H21 0.0042 0.0004 -0.0059
H22 -0.0039 0.0013 -0.0005
H23 -0.0097 0.0032 -0.0029
H24 0.0034 0.0006 -0.0085
H25 -0.0051 -0.0061 0.0000
H26 -0.0006 -0.0013 -0.0089
H27 -0.0068 0.0029 0.0034
H28 0.0052 -0.0019 0.0028
H29 0.0030 0.0033 -0.0001

Forces:
C1 210 -5515 939
C2 1340 2081 -847
C3 -1560 -1149 1850
N4 2226 12010 -5131
C5 2277 -6426 6238
C6 -2747 -3416 -2940
C7 -1105 1207 -838
O8 177 -15 -592
O9 782 1138 221
O10 2116 -1830 -1442
C11 -2429 -308 -671
C12 1539 -3850 -1905
C13 354 2223 -22
C14 -1201 -1676 -221
C15 181 1386 1261
C16 402 3252 1278
H17 -1054 769 825
H18 -258 3655 -250
H19 -192 234 -155
H20 -295 -12 -335
H21 -1855 -2137 203
H22 -531 14 -987
H23 1230 -239 1829
H24 -7 -1199 830
H25 -822 1893 1028
H26 877 -584 1063
H27 527 201 -164
H28 96 -934 -864
H29 -278 -777 -195

Work:
C1 7.7
C2 4.8
C3 4.4
N4 70.0
C5 34.9
C6 9.9
C7 4.5
O8 2.3
O9 -1.7
O10 10.1
C11 6.0
C12 8.3
C13 6.9
C14 6.8
C15 6.9
C16 22.3
H17 3.2
H18 11.0
H19 1.8
H20 0.6
H21 4.9
H22 -1.3
H23 9.0
H24 3.9
H25 3.7
H26 4.6
H27 1.8
H28 0.1
H29 1.7

Sum of the work: 249.2 kJ/mol. Energy above the relaxed shape: 240.6 kJ/mol

**CS(=O)(=O)/C=N/C(=O)CC(N)=O**

Positions:
C1 0.1178 -0.2504 0.2127
S2 -0.0645 -0.2183 0.2030
O3 -0.1253 -0.3324 0.1121
O4 -0.1218 -0.1998 0.3337
C5 -0.0890 -0.0772 0.0930
N6 0.0134 -0.0045 0.0451
C7 -0.0082 0.1061 -0.0228
O8 -0.0602 0.1794 0.0288
C9 0.0511 0.0996 -0.1490
C10 0.0124 0.1962 -0.2657
N11 -0.0365 0.3253 -0.2303
O12 0.0248 0.1717 -0.3732
H13 0.1616 -0.1678 0.2677
H14 0.1586 -0.2727 0.1105
H15 0.1173 -0.3227 0.2887
H16 -0.1933 -0.0451 0.0943
H17 0.0440 -0.0048 -0.1980
H18 0.1525 0.1177 -0.1466
H19 -0.0817 0.3777 -0.2819
H20 -0.0591 0.3206 -0.1204

Displacements:
C1 0.0081 -0.0069 -0.0016
S2 0.0001 0.0051 0.0009
O3 -0.0057 -0.0016 -0.0133
O4 -0.0039 -0.0084 0.0027
C5 -0.0047 -0.0007 -0.0105
N6 -0.0023 0.0149 -0.0066
C7 0.0006 0.0060 -0.0011
O8 0.0044 -0.0149 -0.0005
C9 0.0001 0.0046 0.0105
C10 0.0054 -0.0003 -0.0013
N11 0.0047 0.0111 -0.0110
O12 0.0025 0.0017 0.0087
H13 0.0091 -0.0112 0.0044
H14 0.0074 -0.0145 -0.0047
H15 -0.0052 0.0099 0.0133
H16 -0.0051 -0.0010 0.0000
H17 0.0074 -0.0006 0.0038
H18 -0.0066 0.0117 0.0001
H19 -0.0084 -0.0022 0.0061
H20 0.0062 -0.0044 0.0018

Forces:
C1 -1315 1522 -812
S2 -1157 -4323 -3673
O3 2105 3836 3042
O4 504 435 -577
C5 3363 2623 -122
N6 -1348 -9149 4128
C7 9055 -14288 -9528
O8 -12720 20219 10985
C9 -266 -906 -6099
C10 -2630 4479 8602
N11 5503 -8120 11437
O12 1660 -3449 -9791
H13 190 582 -630
H14 -407 109 1321
H15 108 -1794 346
H16 -48 -151 -522
H17 -36 1499 965
H18 2398 163 618
H19 -5217 5765 -6300
H20 259 947 -3391

Work:
C1 9.9
S2 12.7
O3 29.3
O4 3.6
C5 8.2
N6 80.2
C7 34.9
O8 181.4
C9 34.1
C10 13.4
N11 95.0
O12 43.4
H13 3.8
H14 5.4
H15 6.9
H16 -0.2
H17 -1.3
H18 6.9
H19 3.6
H20 4.3

Sum of the work: 575.7 kJ/mol. Energy above the relaxed shape: 546.0 kJ/mol